Deprotonation enthalpies, calculated (gas phase, 298.15 K, machine-learned potential, ±1.8 kJ/mol)

**C=C=CCC(=O)O**

| ion formed | atom | deprotonation enthalpy (kJ/mol) |
| --- | --- | --- |
| C=C=CCC(=O)[O-] | O | 1427.5 |
| C=C=C[CH-]C(=O)O | C | 1479.7 |

**C=C=CNC(C)=O**

| ion formed | atom | deprotonation enthalpy (kJ/mol) |
| --- | --- | --- |
| C=C=C[N-]C(C)=O | N | 1467.6 |
| C=C=CNC([CH2-])=O | C | 1541.9 |